## Bonds broken and formed (calculated, gas phase, 298.15 K, bond dissociation enthalpies in kcal/mol, ±0.6 kcal/mol)

CC(=O)Oc1cc(C=O)ccn1 + O → CC(=O)Oc1cc(C(=O)O)ccn1 + [H][H]: ΔH -4.2 kcal/mol
  broken: C-H in CC(=O)Oc1cc(C=O)ccn1 91.7, O-H in O 118.6
  formed: C-O in CC(=O)Oc1cc(C(=O)O)ccn1 110.4, H-H in [H][H] 104.1

CC(=O)Oc1cc(CN)ccn1 + ClCl → CC(=O)OCl + NCc1ccnc(Cl)c1: ΔH 16.2 kcal/mol
  broken: O-C in CC(=O)Oc1cc(CN)ccn1 98.5, Cl-Cl in ClCl 57.8
  formed: O-Cl in CC(=O)OCl 47.0, C-Cl in NCc1ccnc(Cl)c1 93.1